**Computed vibrations (gas phase, harmonic)**

C=C[C@@H](C[C@@H](C=C)OC(C)=O)S(C)(=O)=O, C10H16O4S:

Frequencies (harmonic, cm-1): 31, 47, 67, 73, 79, 83, 100, 108, 164, 180, 201, 221, 248, 263, 310, 317, 328, 364, 374, 413, 423, 460, 514, 524, 571, 609, 620, 669, 699, 714, 798, 886, 927, 947, 960, 973, 976, 985, 987, 1005, 1018, 1026, 1033, 1061, 1073, 1112, 1137, 1155, 1190, 1242, 1270, 1290, 1300, 1321, 1331, 1348, 1357, 1365, 1380, 1404, 1414, 1456, 1462, 1471, 1475, 1483, 1490, 1503, 1686, 1697, 1782, 3035, 3044, 3053, 3065, 3104, 3141, 3145, 3149, 3158, 3160, 3163, 3168, 3181, 3191, 3246, 3247
Zero-point energy: 6.869 eV
Entropy at 298.15 K (vibrations below 60 cm^-1 counted as 60): 557.1 J/(mol K)
Rotational constants (GHz): 0.730, 0.369, 0.349

c1cc([C@H]2CC[C@H]2C2CCC2)ccn1, C13H17N:

Frequencies (harmonic, cm-1): 38, 54, 80, 108, 142, 166, 213, 232, 300, 356, 384, 398, 448, 511, 593, 639, 670, 679, 754, 763, 770, 788, 834, 883, 892, 905, 927, 937, 943, 954, 959, 978, 997, 1003, 1009, 1014, 1031, 1047, 1091, 1096, 1120, 1126, 1164, 1204, 1219, 1226, 1228, 1244, 1255, 1257, 1260, 1264, 1270, 1275, 1281, 1287, 1288, 1319, 1347, 1391, 1416, 1446, 1480, 1486, 1490, 1505, 1516, 1533, 1604, 1647, 3029, 3046, 3047, 3052, 3057, 3065, 3067, 3076, 3109, 3115, 3116, 3130, 3134, 3166, 3167, 3184, 3200
Zero-point energy: 7.408 eV
Entropy at 298.15 K (vibrations below 60 cm^-1 counted as 60): 458.7 J/(mol K)
Rotational constants (GHz): 1.024, 0.548, 0.424

CP(C)c1ccsn1, C5H8NPS:

Frequencies (harmonic, cm-1): 14, 112, 161, 204, 209, 255, 289, 336, 415, 488, 662, 666, 693, 728, 759, 822, 834, 849, 891, 907, 907, 934, 977, 1082, 1173, 1312, 1322, 1328, 1389, 1463, 1471, 1474, 1484, 1495, 3034, 3036, 3126, 3127, 3132, 3133, 3229, 3251
Zero-point energy: 3.296 eV
Entropy at 298.15 K (vibrations below 60 cm^-1 counted as 60): 391.2 J/(mol K)
Rotational constants (GHz): 3.134, 0.904, 0.857

CSc1cc(CN)cc(Cc2ccccc2)n1, C14H16N2S:

Frequencies (harmonic, cm-1): 12, 24, 39, 44, 63, 131, 146, 158, 177, 190, 205, 247, 267, 287, 314, 369, 410, 436, 465, 490, 513, 540, 585, 628, 629, 667, 709, 745, 751, 779, 832, 845, 856, 867, 886, 905, 930, 945, 956, 984, 985, 990, 1003, 1006, 1014, 1019, 1050, 1085, 1097, 1147, 1164, 1174, 1179, 1198, 1218, 1228, 1268, 1294, 1318, 1332, 1346, 1357, 1363, 1423, 1438, 1463, 1464, 1483, 1483, 1489, 1510, 1532, 1599, 1633, 1645, 1652, 1661, 3001, 3056, 3058, 3060, 3110, 3156, 3160, 3168, 3176, 3180, 3186, 3194, 3206, 3207, 3506, 3595
Zero-point energy: 7.399 eV
Entropy at 298.15 K (vibrations below 60 cm^-1 counted as 60): 544.8 J/(mol K)
Rotational constants (GHz): 0.487, 0.309, 0.211